Calculated isomers (gas phase, 298.15 K)

C13H18O2 (±3 kJ/mol):

isomer: ΔH relative to the lowest isomer listed (kJ/mol)
- CC[C@@H](O)CC(=O)Cc1ccc(C)cc1: 0.0
- CC(C)[C@@H](O)C(=O)CCc1ccccc1: 6.3
- C=C(C)C[C@@H](O)[C@@H](O)Cc1ccccc1: 63.3
- C=CCC[C@@H](O)[C@H](O)Cc1ccccc1: 80.2
- Cc1ccc(C[C@@H](O)[C@H](O)C2CC2)cc1: 93.5
- O[C@H](C1CCC1)[C@@H](O)Cc1ccccc1: 95.2
- O[C@@H](CC1CCC1)[C@@H](O)c1ccccc1: 99.1
- O[C@H](C1CC1)[C@@H](O)CCc1ccccc1: 103.1

C15H13BrF2N2O2 (±1.3 kJ/mol):

- O=C(N[C@@H]1c2nocc2[C@H](CC(F)F)[C@@H]1Br)c1ccccc1: 0.0
- O=C(N[C@@H]1c2nocc2[C@H](CC(F)F)[C@H]1Br)c1ccccc1: 4.0
- O=C(N[C@@H]1c2nocc2[C@@H](CC(F)F)[C@H]1Br)c1ccccc1: 4.9
- O=C(N[C@@H]1c2nocc2[C@@H](CC(F)F)[C@@H]1Br)c1ccccc1: 6.2

C13H12N8 (±1.3 kJ/mol):

- C[C@@](/C=C/c1cccnn1)(c1ccnnc1)n1cnnn1: 0.0
- C[C@@](/C=C\c1cccnn1)(c1ccnnc1)n1cnnn1: 4.9

C6H9ClO (±0.8 kJ/mol):

- C=C(Cl)/C=C/CCO: 0.0
- C=C(Cl)/C=C\CCO: 17.4

C4H6BrNO2 (±0.8 kJ/mol):

- O=C(O)CC/N=C\Br: 0.0
- O=C(O)CC/N=C/Br: 9.0

C12H12ClNO (±1 kJ/mol):

- CC(=O)C/N=C/C=C/c1ccc(Cl)cc1: 0.0
- CC(=O)C/N=C/C=C\c1ccc(Cl)cc1: 12.0
- CC(=O)C/N=C\C=C\c1ccc(Cl)cc1: 13.2
- CC(=O)C/N=C\C=C/c1ccc(Cl)cc1: 25.8